# Reaction enthalpies from bond strengths (calculated, gas phase, 298.15 K, bond dissociation enthalpies in kJ/mol, ±3 kJ/mol)

O=C(NCF)c1cccc(Cc2ccccc2)c1 + CCl → Cc1ccccc1 + O=C(NCF)c1cccc(CCl)c1; broken C-C in O=C(NCF)c1cccc(Cc2ccccc2)c1 382.1, C-Cl in CCl 349.7; formed C-C in Cc1ccccc1 431.1, C-Cl in O=C(NCF)c1cccc(CCl)c1 291.5; ΔH 731.8 - 722.6 = 9.2 kJ/mol